## Bond strengths of COc1cccc(NC(=O)CCO)c1 (computed, gas phase, 298.15 K, ±2 kJ/mol)

| bond | radicals formed | bond dissociation enthalpy (kJ/mol) |
| --- | --- | --- |
| C-O | [CH3] + [O]c1cccc(NC(=O)CCO)c1 | 277 |
| C-N | COc1cccc([NH])c1 + O=[C]CCO | 355 |
| C-C | [CH2]C(=O)Nc1cccc(OC)c1 + [CH2]O | 357 |
| C-C | COc1cccc(N[C]=O)c1 + [CH2]CO | 378 |
| C-H | COc1cccc(NC(=O)C[CH]O)c1 + [H] | 397 |
| C-H | COc1cccc(NC(=O)[CH]CO)c1 + [H] | 400 |
| N-H | COc1cccc([N]C(=O)CCO)c1 + [H] | 402 |
| C-O | [CH2]CC(=O)Nc1cccc(OC)c1 + [OH] | 406 |
| C-H | [CH2]Oc1cccc(NC(=O)CCO)c1 + [H] | 410 |
| C-O | C[O] + O=C(CCO)Nc1c[c]ccc1 | 430 |
| O-H | COc1cccc(NC(=O)CC[O])c1 + [H] | 447 |
| C-N | COc1c[c]ccc1 + [NH]C(=O)CCO | 467 |
| C-H | COc1[c]c(NC(=O)CCO)ccc1 + [H] | 472 |
| C-H | COc1c[c]cc(NC(=O)CCO)c1 + [H] | 472 |
| C-H | COc1[c]ccc(NC(=O)CCO)c1 + [H] | 477 |
| C-H | COc1cc[c]c(NC(=O)CCO)c1 + [H] | 478 |